Bond dissociation enthalpy by substituent, computed (gas phase, 298.15 K, from a machine-learned potential, ±0.6 kcal/mol):

substituent: molecule | product | bond dissociation enthalpy (kcal/mol)
- cyclobutyl: ClC(CCc1cccs1)C1CCC1 | [CH2]C(Cl)C1CCC1 + [CH2]c1cccs1 | 76.4
- methoxymethyl: COCC(Cl)CCc1cccs1 | [CH2]C(Cl)COC + [CH2]c1cccs1 | 76.4
- phenyl: ClC(CCc1cccs1)c1ccccc1 | [CH2]C(Cl)c1ccccc1 + [CH2]c1cccs1 | 76.6
- 4-fluorophenyl: Fc1ccc(C(Cl)CCc2cccs2)cc1 | [CH2]C(Cl)c1ccc(F)cc1 + [CH2]c1cccs1 | 76.7
- difluoromethyl: FC(F)C(Cl)CCc1cccs1 | [CH2]C(Cl)C(F)F + [CH2]c1cccs1 | 76.7